## Bond strengths (computed, gas phase, 298.15 K, some bonds left out, ±0.5 kcal/mol)

### CC(C)c1ccnc(CC(=O)c2ccccc2)n1

bond,radicals formed,bond dissociation enthalpy (kcal/mol)
C-H,CC(C)c1[c]cnc(CC(=O)c2ccccc2)n1 + [H],114.3
C-H,CC(C)c1ccnc(CC(=O)c2cc[c]cc2)n1 + [H],112.8
C-H,CC(C)c1ccnc(CC(=O)c2c[c]ccc2)n1 + [H],112.7
C-H,CC(C)c1ccnc(CC(=O)c2[c]cccc2)n1 + [H],112.0
C-H,CC(C)c1c[c]nc(CC(=O)c2ccccc2)n1 + [H],106.5
C-H,[CH2]C(C)c1ccnc(CC(=O)c2ccccc2)n1 + [H],102.4
C-C,C[CH]C + O=C(Cc1n[c]ccn1)c1ccccc1,99.2
C-C,CC(C)c1ccnc(C[C]=O)n1 + [c]1ccccc1,98.8
C-C,CC(C)c1ccn[c]n1 + [CH2]C(=O)c1ccccc1,96.5
C-H,CC(C)c1ccnc([CH]C(=O)c2ccccc2)n1 + [H],90.5
C-H,C[C](C)c1ccnc(CC(=O)c2ccccc2)n1 + [H],86.7
C-C,[CH3] + C[CH]c1ccnc(CC(=O)c2ccccc2)n1,78.0
C-C,[CH2]c1nccc(C(C)C)n1 + O=[C]c1ccccc1,75.1

### Nc1ccc(C(=O)C(=O)F)cc1

bond,radicals formed,bond dissociation enthalpy (kcal/mol)
C-F,Nc1ccc(C(=O)[C]=O)cc1 + [F],114.7
C-H,Nc1[c]cc(C(=O)C(=O)F)cc1 + [H],113.6
C-H,Nc1c[c]c(C(=O)C(=O)F)cc1 + [H],112.7
C-N,[NH2] + O=C(F)C(=O)c1cc[c]cc1,107.3
C-C,Nc1cc[c]cc1 + O=[C]C(=O)F,103.4
N-H,[NH]c1ccc(C(=O)C(=O)F)cc1 + [H],93.9
C-C,Nc1ccc([C]=O)cc1 + O=[C]F,80.6

### CC(OO)C(=O)O

bond,radicals formed,bond dissociation enthalpy (kcal/mol)
O-H,CC(OO)C([O])=O + [H],111.6
C-O,CC([C]=O)OO + [OH],109.4
C-H,[CH2]C(OO)C(=O)O + [H],103.4
O-H,CC(O[O])C(=O)O + [H],90.1
C-O,C[CH]C(=O)O + [O]O,64.1
O-O,CC([O])C(=O)O + [OH],47.1